Bonds broken and formed, computed (isolated molecules, 298.15 K, bond dissociation enthalpies in kJ/mol, ±1.9 kJ/mol)

C=NCOC(C)=O + hydrogen chloride, Cl -> C=NCOC(=O)CCl + hydrogen, [H][H]
Broken: C-H in C=NCOC(C)=O 416, Cl-H in hydrogen chloride, Cl 431
Formed: C-Cl in C=NCOC(=O)CCl 320, H-H in hydrogen, [H][H] 435
ΔH = 847 - 755 = 92 kJ/mol

C=NCP(C)C + water, O -> CP(C)CO + C=N
Broken: C-N in C=NCP(C)C 286, O-H in water, O 496
Formed: C-O in CP(C)CO 363, N-H in C=N 367
ΔH = 782 - 730 = 52 kJ/mol

C=NC[N+](=O)[O-] + hydrogen bromide, Br -> C=NBr + nitromethane, C[N+](=O)[O-]
Broken: N-C in C=NC[N+](=O)[O-] 296, Br-H in hydrogen bromide, Br 365
Formed: N-Br in C=NBr 176, C-H in nitromethane, C[N+](=O)[O-] 423
ΔH = 661 - 599 = 62 kJ/mol

C=NCc1ccccc1 + bromine, BrBr -> bromobenzene, Brc1ccccc1 + C=NCBr
Broken: C-C in C=NCc1ccccc1 375, Br-Br in bromine, BrBr 192
Formed: C-Br in bromobenzene, Brc1ccccc1 343, C-Br in C=NCBr 237
ΔH = 567 - 580 = -13 kJ/mol

C=NCc1ccncc1 + hydrogen fluoride, F -> C=NF + Cc1ccncc1
Broken: N-C in C=NCc1ccncc1 256, F-H in hydrogen fluoride, F 570
Formed: N-F in C=NF 279, C-H in Cc1ccncc1 380
ΔH = 826 - 659 = 167 kJ/mol